Bond lengths and angles (computed, isolated molecules, atoms numbered as in the SMILES, hydrogens last):

**CC(=O)Nc1ccc(C(C)(C)C)o1**

bond: length (Å)
C1-C2: 1.508
C2=O3: 1.214
C2-N4: 1.369
N4-C5: 1.386
C5:C6: 1.353
C6:C7: 1.439
C7:C8: 1.354
C8-C9: 1.495
C9-C10: 1.532
C9-C11: 1.525
C9-C12: 1.532
C8:O13: 1.380
O13:C5: 1.356

angle: value (degrees)
C1-C2-O3: 122.8
C1-C2-N4: 114.9
O3-C2-N4: 122.3
C2-N4-C5: 124.2
N4-C5-C6: 135.0
N4-C5-O13: 113.2
C6-C5-O13: 111.8
C5-C6-C7: 104.8
C6-C7-C8: 107.6
C7-C8-C9: 134.7
C7-C8-O13: 109.1
C9-C8-O13: 116.2
C8-C9-C10: 109.7
C8-C9-C11: 108.8

**CC(=O)Nc1ccc(CCO)o1**

bond: length (Å)
C1-C2: 1.507
C2=O3: 1.213
C2-N4: 1.372
N4-C5: 1.385
C5:C6: 1.353
C6:C7: 1.439
C7:C8: 1.352
C8-C9: 1.484
C9-C10: 1.526
C10-O11: 1.416
C8:O12: 1.385
O12:C5: 1.359

angle: value (degrees)
C1-C2-O3: 122.9
C1-C2-N4: 114.9
O3-C2-N4: 122.1
C2-N4-C5: 123.9
N4-C5-C6: 135.0
N4-C5-O12: 113.3
C6-C5-O12: 111.7
C5-C6-C7: 104.9
C6-C7-C8: 107.8
C7-C8-C9: 134.4
C7-C8-O12: 109.1
C9-C8-O12: 116.4
C8-C9-C10: 113.1
C9-C10-O11: 112.7